Vibrations (calculated, gas phase, harmonic)

O=C(CC1CC1)Nc1cccc(C(=O)O)c1, C12H13NO3

Frequencies (harmonic, cm-1): 19, 40, 58, 65, 73, 110, 142, 162, 229, 262, 278, 324, 352, 387, 427, 444, 509, 528, 530, 583, 608, 637, 644, 692, 698, 767, 772, 792, 823, 825, 844, 910, 925, 940, 950, 953, 983, 997, 1016, 1023, 1054, 1086, 1100, 1124, 1143, 1156, 1185, 1196, 1207, 1226, 1247, 1276, 1282, 1317, 1317, 1352, 1397, 1425, 1464, 1471, 1477, 1516, 1519, 1580, 1646, 1654, 1757, 1796, 3039, 3107, 3136, 3151, 3160, 3166, 3201, 3221, 3225, 3245, 3267, 3608, 3781
Zero-point energy: 6.360 eV
Entropy at 298.15 K (vibrations below 60 cm^-1 counted as 60): 513.2 J/(mol K)
Rotational constants (GHz): 1.255, 0.242, 0.205

Nc1ccc2cccc(O)c2c1, C10H9NO

Frequencies (harmonic, cm-1): 106, 163, 224, 231, 283, 319, 355, 376, 426, 429, 506, 524, 529, 553, 575, 630, 684, 728, 736, 745, 791, 834, 876, 877, 884, 939, 964, 974, 1056, 1094, 1120, 1165, 1179, 1204, 1249, 1262, 1302, 1312, 1404, 1427, 1429, 1488, 1522, 1566, 1633, 1652, 1666, 1689, 3166, 3170, 3183, 3188, 3198, 3204, 3564, 3666, 3845
Zero-point energy: 4.579 eV
Entropy at 298.15 K (vibrations below 60 cm^-1 counted as 60): 393.7 J/(mol K)
Rotational constants (GHz): 1.746, 0.798, 0.548

CCOc1occc1N(C)CF, C8H12FNO2

Frequencies (harmonic, cm-1): 36, 52, 98, 119, 127, 158, 174, 219, 246, 264, 324, 352, 413, 430, 494, 613, 623, 642, 681, 728, 771, 822, 849, 893, 913, 917, 977, 1060, 1073, 1089, 1111, 1145, 1155, 1184, 1194, 1220, 1251, 1283, 1307, 1339, 1382, 1397, 1413, 1428, 1461, 1476, 1493, 1498, 1510, 1520, 1522, 1529, 1567, 1709, 3022, 3045, 3051, 3092, 3095, 3106, 3132, 3142, 3142, 3173, 3263, 3294
Zero-point energy: 5.381 eV
Entropy at 298.15 K (vibrations below 60 cm^-1 counted as 60): 458.4 J/(mol K)
Rotational constants (GHz): 1.109, 0.928, 0.546